**Computed tautomers (isolated molecules, 298.15 K, machine-learned potential, ±0.02 eV)**

tautomer A: tautomer B, ΔH (A to B) (eV), ΔG (A to B) (eV)
CC(C)(C)C=CC=C(O)CC(=O)O: CC(C)(C)CC=CC(=O)CC(=O)O, -0.258, -0.267
CC(C)(C)C=CCC(O)=CC(=O)O: CC(C)(C)CC=CC(=O)CC(=O)O, 0.019, -0.015
CC(C)(C)C=CCC(=O)C=C(O)O: CC(C)(C)CC=CC(=O)CC(=O)O, -0.297, -0.334
CC(C)(C)CC=CC(=O)C=C(O)O: CC(C)(C)CC=CC(=O)CC(=O)O, -0.226, -0.254
CC(C)(C)C=CC=C(O)CC(C)(C)C: CC(C)(C)CC=CC(=O)CC(C)(C)C, -0.345, -0.359
CC(C)(C)C=CCC(=O)CC(C)(C)C: CC(C)(C)CC=CC(=O)CC(C)(C)C, -0.084, -0.085
CC(C)(C)C=C(O)C=CCC(C)(C)C: CC(C)(C)CC=CC(=O)CC(C)(C)C, -0.469, -0.456
CC(C)(C)C=CCC(O)=CC(C)(C)C: CC(C)(C)CC=CC(=O)CC(C)(C)C, -0.557, -0.561
CC(C)(C)CC=CC(O)=CCN: CC(C)(C)CC=CC(=O)CCN, -0.366, -0.402
CC(C)(C)C=CCC(=O)CCN: CC(C)(C)CC=CC(=O)CCN, -0.090, -0.093
CC(C)(C)C=CCC(O)=CCN: CC(C)(C)CC=CC(=O)CCN, -0.412, -0.433
CC(C)(C)C=CC=C(O)CCN: CC(C)(C)CC=CC(=O)CCN, -0.305, -0.331
CC(C)(C)C=CC=C(O)CCO: CC(C)(C)CC=CC(=O)CCO, -0.413, -0.402
CC(C)(C)CC=CC(O)=CCO: CC(C)(C)CC=CC(=O)CCO, -0.385, -0.392
CC(C)(C)C=CCC(=O)CCO: CC(C)(C)CC=CC(=O)CCO, -0.103, -0.093
CC(C)(C)C=CCC(O)=CCO: CC(C)(C)CC=CC(=O)CCO, -0.536, -0.541
CC(C)(C)C=CCC(O)=CN: CC(C)(C)CC=CC(=O)CN, -0.387, -0.426
CC(C)(C)CC=CC(O)=CN: CC(C)(C)CC=CC(=O)CN, -0.229, -0.257
CC(C)(C)CC=CC(O)C=N: CC(C)(C)CC=CC(=O)CN, -0.419, -0.461
CC(C)(C)C=CCC(O)C=N: CC(C)(C)CC=CC(=O)CN, -0.381, -0.434
CC(C)(C)CC=CC(O)=CO: CC(C)(C)CC=CC(=O)CO, -0.349, -0.354
CC(C)(C)C=CCC(O)C=O: CC(C)(C)CC=CC(=O)CO, -0.248, -0.263
CC(C)(C)CC=CC(O)C=O: CC(C)(C)CC=CC(=O)CO, -0.283, -0.281
CC(C)(C)C=CC=C(O)CO: CC(C)(C)CC=CC(=O)CO, -0.479, -0.487
CC(C)(C)C=CC=C(O)CS: CC(C)(C)CC=CC(=O)CS, -0.343, -0.340
CC(C)(C)CC=CC(O)=CS: CC(C)(C)CC=CC(=O)CS, -0.186, -0.202
CC(C)(C)CC=CC(O)C=S: CC(C)(C)CC=CC(=O)CS, -0.666, -0.680
CC(C)(C)C=CCC(O)=CS: CC(C)(C)CC=CC(=O)CS, -0.327, -0.341
CC(C)(C)C=CCC(O)=C=[N+]([O-])O: CC(C)(C)CC=CC(=O)C[N+](=O)[O-], -2.085, -2.052
CC(C)(C)C=CCC(O)=C[N+](=O)[O-]: CC(C)(C)CC=CC(=O)C[N+](=O)[O-], -0.061, -0.099
CC(C)(C)CC=CC(O)=C[N+](=O)[O-]: CC(C)(C)CC=CC(=O)C[N+](=O)[O-], 0.072, 0.037
CC(C)(C)CC=CC(=O)C=[N+]([O-])O: CC(C)(C)CC=CC(=O)C[N+](=O)[O-], -0.112, -0.150